Calculated reaction thermochemistry (gas phase, 298.15 K, ±3 kJ/mol)

reaction                                                           type                                                ΔH (kJ/mol)
CC(=O)NN1CC1N(C)C + ClCl = CC(=O)NN1CC1(Cl)N(C)C + Cl              chlorination of a saturated carbon                  -137
CC(=O)NN1CC1N(C)C + O = CC(=O)O + CN(C)C1CN1N                      hydrolysis of the C(=O)-N bond                      12
CC(=O)NN1CC1N(C)C + C = CC + CN(C)C1CN1NC=O                        exchange of groups with methane                     36
CC(=O)NN1CC1N(C)C + ClCl = CN(C)C1CN1NC(=O)CCl + Cl                chlorination of a saturated carbon                  -108
CC(=O)OC1CN1[Si](C)(C)C + ClCl = CC(=O)OC1C(Cl)N1[Si](C)(C)C + Cl  chlorination of a saturated carbon                  -130
CC(=O)OC1CN1[Si](C)(C)C + ClCl = CC(=O)OC1(Cl)CN1[Si](C)(C)C + Cl  chlorination of a saturated carbon                  -118
CC(=O)OC1CN1[Si](C)(C)C + C = CC + C[Si](C)(C)N1CC1OC=O            exchange of groups with methane                     43
CC(=O)OC1CN1[Si](C)(C)C + O = CC(=O)O + C[Si](C)(C)N1CC1O          hydrolysis of the C(=O)-O bond                      10
CC(=O)ON1CC1C(C)=O + O = CC(=O)ON1CC1C(C)(O)O                      hydration of the carbonyl group                     -41
CC(=O)ON1CC1C(C)=O + C#N = CC(=O)ON1CC1C(C)(O)C#N                  addition of hydrogen cyanide to the carbonyl group  -53
CC(=O)ON1CC1C(C)=O + ClCl = CC(=O)ON1CC1C(=O)CCl + Cl              chlorination of a saturated carbon                  -105
CC(=O)ON1CC1C(C)=O + ClCl = CC(=O)ON1C(Cl)C1C(C)=O + Cl            chlorination of a saturated carbon                  -111
CC(=O)ON1CC1C(C)=O + CO = COC(C)(O)C1CN1OC(C)=O                    addition of methanol to the carbonyl group          -50
CC(=O)ON1CC1C(C)=O + CN = CN=C(C)C1CN1OC(C)=O + O                  imine formation with methylamine                    -6
CC(=O)ON1CC1C(C)=O + [H][H] = CC(=O)ON1CC1C(C)O                    hydrogenation of the C=O bond                       -76
CC(=O)ON1CC1C(C)=O + NO = CC(=O)ON1CC1C(C)=NO + O                  oxime formation                                     -46
CC(C)(C)N1CC1C(=O)O + CO = COC(=O)C1CN1C(C)(C)C + O                esterification with methanol                        -12
CC(C)(C)N1CC1C(=O)O + CN = CNC(=O)C1CN1C(C)(C)C + O                condensation of the acid with methylamine           -36
CC(C)(C)N1CC1C(=O)O + ClCl = CC(C)(CCl)N1CC1C(=O)O + Cl            chlorination of a saturated carbon                  -116
CC(C)(C)N1CC1C(=O)O = CC(C)(C)N1CC1 + O=C=O                        loss of carbon dioxide                              -12
CC(C)(C)N1CC1C(=O)O + ClCl = CC(C)(C)N1C(Cl)C1C(=O)O + Cl          chlorination of a saturated carbon                  -106
CC(C)(C)N1CC1C(=O)O + C = CC + CC(C)N1CC1C(=O)O                    exchange of groups with methane                     15
CC(C)C1CN1O + C = CC + CCC1CN1O                                    exchange of groups with methane                     19
CC(C)C1CN1O + ClCl = CC(C)(Cl)C1CN1O + Cl                          chlorination of a saturated carbon                  -135
CC(C)C1CN1O + ClCl = CC(C)C1(Cl)CN1O + Cl                          chlorination of a saturated carbon                  -121
CC(C)N1CC1 + C = CC + CCN1CC1                                      exchange of groups with methane                     26
CC(C)N1CC1 + ClCl = CC(CCl)N1CC1 + Cl                              chlorination of a saturated carbon                  -118
CC(C)N1CC1 + ClCl = CC(C)N1CC1Cl + Cl                              chlorination of a saturated carbon                  -125
CC(C)N1CC1P(C)C + ClCl = CC(C)N1CC1(Cl)P(C)C + Cl                  chlorination of a saturated carbon                  -125
CC(C)N1CC1P(C)C + C = CC + CCN1CC1P(C)C                            exchange of groups with methane                     28
CC(C)N1CC1P(C)C + ClCl = CP(C)C1CN1C(C)(C)Cl + Cl                  chlorination of a saturated carbon                  -147
CCN1CC1 + C = CC + CN1CC1                                          exchange of groups with methane                     20
CCN1CC1 + ClCl = CC(Cl)N1CC1 + Cl                                  chlorination of a saturated carbon                  -144
CCN1CC1 + ClCl = ClCCN1CC1 + Cl                                    chlorination of a saturated carbon                  -118
CCN1CC1C#N + ClCl = CC(Cl)N1CC1C#N + Cl                            chlorination of a saturated carbon                  -139
CCN1CC1C#N + ClCl = CCN1C(Cl)C1C#N + Cl                            chlorination of a saturated carbon                  -118
CCN1CC1C#N + O = CCN1CC1C(N)=O                                     addition of water to the C≡N bond                   -94
CCN1CC1C#N + C = C#N + CCN1CC1C                                    exchange of groups with methane                     26
CCN1CC1c1cccs1 + ClCl = CC(Cl)N1CC1c1cccs1 + Cl                    chlorination of a saturated carbon                  -143
CCN1CC1c1cccs1 + C = CC + CN1CC1c1cccs1                            exchange of groups with methane                     21
CCN1CC1c1cccs1 + O[N+](=O)[O-] = CCN1CC1c1cc([N+](=O)[O-])cs1 + O  nitration of the aromatic ring with nitric acid     -123
CCN1CC1c1cccs1 + ClCl = CCN1CC1c1cc(Cl)cs1 + Cl                    chlorination of the aromatic ring                   -117
CCN1CC1c1cccs1 + ClCl = CCN1CC1c1sccc1Cl + Cl                      chlorination of the aromatic ring                   -123
CCN1CC1c1cccs1 + O[N+](=O)[O-] = CCN1CC1c1ccc([N+](=O)[O-])s1 + O  nitration of the aromatic ring with nitric acid     -119
CCN1CC1c1cccs1 + ClCl = CCN1C(Cl)C1c1cccs1 + Cl                    chlorination of a saturated carbon                  -123
CN(C)N1CC1B(O)O + ClCl = CN(C)N1CC1(Cl)B(O)O + Cl                  chlorination of a saturated carbon                  -121
CN(C)N1CC1B(O)O + ClCl = CN(CCl)N1CC1B(O)O + Cl                    chlorination of a saturated carbon                  -125
CN(C)N1CC1Cl = CN(C)N1C=C1 + Cl                                    loss of hydrogen chloride                           202
CN(C)N1CC1Cl + ClCl = CN(C)N1CC1(Cl)Cl + Cl                        chlorination of a saturated carbon                  -99
CN(C)N1CC1Cl + ClCl = CN(CCl)N1CC1Cl + Cl                          chlorination of a saturated carbon                  -119
CN(C)N1CC1Cl + O = CN(C)N1CC1O + Cl                                exchange of chlorine for hydroxyl                   5